Distorted molecules: calculated positions (Å), displacements from the relaxed shape (Å), forces (eV/Å, ±0.009) and work on the way back, half of force times distance (eV); atoms in the order of the SMILES, hydrogens last

C=C(CO/C=C/C(=O)OC)N(C)C

atom x y z dx dy dz Fx Fy Fz work
C1 -0.531 -0.581 -3.183 -0.198 -0.073 0.063 9.143 -1.457 -10.436 1.181
C2 -0.932 -0.095 -2.137 -0.024 0.157 -0.079 -0.432 0.418 8.517 0.298
C3 0.038 0.100 -0.820 0.078 -0.072 0.093 -2.989 6.113 -3.126 0.482
O4 0.097 -0.994 -0.041 -0.085 -0.042 0.012 2.831 -1.387 1.839 0.080
C5 1.041 -0.802 1.096 0.111 -0.079 0.065 -3.642 0.532 -2.934 0.319
C6 1.396 0.447 1.335 -0.112 0.016 -0.064 4.011 -4.466 6.006 0.453
C7 2.393 0.478 2.684 0.104 0.038 0.043 -8.237 9.832 -14.925 0.562
O8 2.551 -0.412 3.221 0.108 0.080 -0.174 3.363 -18.139 11.305 1.527
O9 2.852 1.586 2.901 0.016 -0.067 0.050 1.171 5.941 -0.609 0.205
C10 3.554 1.544 4.070 -0.065 -0.202 0.026 1.142 9.007 -0.206 0.950
N11 -2.247 -0.173 -1.932 0.032 0.097 -0.113 -2.445 -0.523 5.173 0.357
C12 -2.706 -0.664 -0.573 0.034 0.101 -0.042 -0.199 -3.454 -3.910 0.096
C13 -2.955 -0.823 -2.906 0.148 -0.108 0.015 -4.508 -0.142 -3.970 0.356
H14 0.572 -0.279 -3.330 -0.161 0.094 0.026 -0.932 -0.995 0.470 -0.034
H15 -0.727 -0.868 -4.250 0.159 -0.035 -0.139 -1.380 0.148 1.732 0.233
H16 0.991 0.770 -1.219 0.070 0.247 0.072 -1.741 -2.491 1.220 0.325
H17 -0.647 0.943 -0.281 -0.140 -0.031 0.057 1.777 -1.396 -0.647 0.121
H18 1.046 -1.703 1.703 0.000 -0.094 0.063 0.600 0.413 -0.202 0.026
H19 1.253 1.322 0.949 -0.189 -0.025 0.112 -1.154 4.398 -2.864 0.106
H20 3.919 2.785 4.085 -0.085 0.027 0.023 -0.153 -3.288 0.005 0.038
H21 4.384 1.002 4.019 -0.048 -0.023 -0.001 2.957 -2.614 0.458 0.041
H22 2.949 1.690 4.875 -0.053 0.137 -0.042 -1.600 -1.253 2.533 0.097
H23 -2.749 -1.796 -0.365 -0.123 0.054 0.073 0.667 0.740 -1.434 0.073
H24 -2.098 -0.434 0.156 0.095 -0.136 -0.126 2.755 2.210 3.601 0.246
H25 -3.694 -0.499 -0.422 0.099 0.012 0.000 -2.854 1.662 0.406 0.131
H26 -2.852 -0.290 -3.887 0.064 -0.193 -0.090 0.346 -0.387 0.679 -0.018
H27 -2.753 -1.993 -3.257 0.162 -0.230 -0.070 -0.488 2.582 1.701 0.396
H28 -4.082 -0.459 -2.692 0.066 0.150 -0.052 1.990 -2.001 -0.380 0.075

Sum of the work: 8.720 eV. Energy above the relaxed shape: 8.935 eV

C[C@@H](CBr)OC(=O)Cc1ccc(F)cc1

atom x y z dx dy dz Fx Fy Fz work
C1 -2.937 1.151 -1.354 0.063 0.007 0.128 -4.648 1.728 -4.656 0.438
C2 -2.461 -0.164 -1.101 -0.137 -0.034 -0.063 5.951 0.306 2.646 0.496
C3 -1.429 -0.754 -2.081 -0.048 -0.028 -0.016 0.087 2.326 0.999 0.043
Br4 0.151 0.434 -2.399 0.032 -0.006 0.073 -0.752 -0.365 -0.005 0.011
O5 -1.563 0.227 0.183 0.055 0.041 0.009 -0.816 -3.086 -1.946 0.094
C6 -1.061 -1.004 0.809 0.158 -0.147 -0.114 8.180 30.294 5.749 1.908
O7 -1.444 -1.933 0.709 0.066 0.071 0.015 -9.788 -27.083 -3.837 1.313
C8 -0.286 -0.318 2.010 0.024 0.079 -0.024 0.444 0.710 1.070 -0.021
C9 1.114 0.005 1.450 0.059 0.112 -0.005 -1.340 -7.461 1.884 0.462
C10 1.511 1.210 1.144 0.052 0.011 -0.053 -7.428 1.251 3.513 0.279
C11 2.607 1.454 0.620 -0.084 -0.009 0.010 10.434 3.350 -5.330 0.480
C12 3.447 0.442 0.348 -0.058 0.046 0.067 3.069 -5.070 -2.278 0.282
F13 4.727 0.523 -0.295 0.030 -0.118 -0.009 -2.053 1.156 1.034 0.104
C14 3.133 -0.988 0.450 -0.003 -0.072 -0.067 -2.816 4.403 2.876 0.251
C15 1.976 -1.261 1.181 0.075 -0.101 0.073 -1.260 3.691 -1.324 0.282
H16 -3.808 1.450 -0.699 -0.140 -0.052 0.004 1.601 0.090 -0.350 0.115
H17 -3.529 1.062 -2.428 0.053 0.104 -0.044 0.935 0.081 2.110 0.017
H18 -2.206 1.897 -1.703 0.054 -0.015 -0.008 -0.098 -0.317 1.237 0.005
H19 -3.073 -0.956 -0.799 -0.013 -0.053 0.011 -1.460 -0.767 0.416 -0.032
H20 -0.951 -1.635 -1.768 -0.001 0.019 -0.058 0.095 -1.142 0.434 0.023
H21 -1.933 -0.835 -2.982 -0.027 0.058 0.019 -0.493 -0.456 -2.019 0.026
H22 -0.243 -1.084 2.802 0.019 0.108 0.028 0.318 0.159 -0.290 -0.008
H23 -0.829 0.628 2.577 -0.107 0.127 0.088 1.153 -2.310 -2.170 0.304
H24 0.918 2.060 1.360 0.116 0.039 -0.086 -1.110 0.412 0.266 0.068
H25 2.968 2.431 0.253 -0.050 -0.040 -0.153 -0.453 -0.356 0.631 0.030
H26 3.794 -1.723 0.264 -0.009 -0.004 0.022 2.300 -2.032 -1.102 0.018
H27 1.605 -2.284 1.265 0.015 -0.105 -0.029 -0.053 0.492 0.445 0.033

Sum of the work: 7.023 eV. Energy above the relaxed shape: 6.771 eV

CC(C)C[C@@H](CN)c1ccncc1

atom x y z dx dy dz Fx Fy Fz work
C1 2.347 2.346 -0.342 0.000 0.000 0.000 -0.040 -0.052 -0.092 0.000
C2 1.676 0.993 -0.140 0.000 0.000 0.000 -0.617 -0.757 -1.988 0.000
C3 2.656 0.003 0.477 0.000 0.000 0.000 0.002 -0.011 -0.111 0.000
C4 0.419 1.159 0.714 0.000 0.000 0.000 -0.013 -0.025 -0.144 0.000
C5 -0.415 -0.109 0.914 0.000 0.000 0.000 -0.016 0.000 0.013 0.000
C6 -1.633 0.199 1.797 0.000 0.000 0.000 -0.004 0.008 0.012 0.000
N7 -2.495 -0.926 2.126 0.000 0.000 0.000 0.031 -0.005 0.034 0.000
C8 -0.841 -0.710 -0.400 0.000 0.000 0.000 -0.002 -0.021 -0.011 0.000
C9 -0.476 -2.001 -0.769 0.000 0.000 0.000 -0.017 0.016 -0.010 0.000
C10 -0.899 -2.513 -1.992 0.000 0.000 0.000 0.013 0.001 0.029 0.000
N11 -1.654 -1.837 -2.858 0.000 0.000 0.000 -0.012 0.025 -0.006 0.000
C12 -2.008 -0.599 -2.498 0.000 0.000 0.000 -0.006 -0.004 -0.010 0.000
C13 -1.634 -0.001 -1.303 0.000 0.000 0.000 0.005 -0.027 -0.009 0.000
H14 3.230 2.256 -0.973 0.000 0.000 0.000 -0.008 0.006 0.007 0.000
H15 2.661 2.763 0.617 0.000 0.000 0.000 -0.002 -0.012 0.016 0.000
H16 1.666 3.058 -0.810 0.000 0.000 0.000 0.009 -0.003 0.005 0.000
H17 1.342 0.574 -1.217 -0.031 -0.038 -0.098 0.705 0.882 2.267 0.139
H18 3.564 -0.063 -0.123 0.000 0.000 0.000 -0.015 0.001 0.012 0.000
H19 2.238 -1.000 0.550 0.000 0.000 0.000 -0.011 -0.013 0.005 0.000
H20 2.943 0.325 1.481 0.000 0.000 0.000 -0.021 0.014 -0.002 0.000
H21 0.710 1.541 1.699 0.000 0.000 0.000 0.024 -0.004 0.000 0.000
H22 -0.215 1.929 0.262 0.000 0.000 0.000 0.009 -0.011 0.010 0.000
H23 0.188 -0.853 1.441 0.000 0.000 0.000 0.010 -0.012 0.001 0.000
H24 -1.277 0.639 2.731 0.000 0.000 0.000 -0.011 -0.003 -0.008 0.000
H25 -2.245 0.961 1.309 0.000 0.000 0.000 0.004 -0.010 0.001 0.000
H26 -2.845 -1.360 1.281 0.000 0.000 0.000 -0.005 -0.004 -0.012 0.000
H27 -1.973 -1.638 2.622 0.000 0.000 0.000 -0.016 0.018 -0.020 0.000
H28 0.137 -2.607 -0.114 0.000 0.000 0.000 -0.002 0.003 0.002 0.000
H29 -0.617 -3.515 -2.289 0.000 0.000 0.000 0.001 -0.002 0.001 0.000
H30 -2.623 -0.058 -3.207 0.000 0.000 0.000 0.008 -0.007 0.007 0.000
H31 -1.960 1.007 -1.087 0.000 0.000 0.000 -0.004 0.010 0.002 0.000

Sum of the work: 0.139 eV. Energy above the relaxed shape: 0.154 eV

N#Cc1ccc(/C=C/C=C\C=C/C(N)=O)cc1

atom x y z dx dy dz Fx Fy Fz work
N1 2.982 0.971 6.835 0.000 0.000 0.000 0.006 -0.003 -0.001 0.000
C2 2.737 0.713 5.733 0.000 0.000 0.000 -0.029 0.019 -0.002 0.000
C3 2.432 0.393 4.370 0.000 0.000 0.000 -0.638 0.343 0.116 0.000
C4 3.350 -0.319 3.597 0.000 0.000 0.000 0.013 -0.322 -0.915 0.000
C5 3.043 -0.626 2.282 0.000 0.000 0.000 -2.307 0.908 -0.627 0.000
C6 1.707 -0.197 1.649 -0.121 0.039 -0.057 6.362 -2.109 2.826 0.507
C7 1.566 -0.594 0.315 0.000 0.000 0.000 -1.194 0.004 -1.679 0.000
C8 0.455 -0.311 -0.393 0.000 0.000 0.000 -0.149 -0.159 -0.642 0.000
C9 0.303 -0.718 -1.769 0.000 0.000 0.000 -0.009 0.034 0.067 0.000
C10 -0.768 -0.502 -2.570 0.000 0.000 0.000 -0.061 0.009 -0.046 0.000
C11 -1.970 0.188 -2.153 0.000 0.000 0.000 0.061 -0.017 0.023 0.000
C12 -3.065 0.422 -2.902 0.000 0.000 0.000 -0.056 0.012 -0.017 0.000
C13 -3.255 0.015 -4.317 0.000 0.000 0.000 0.007 -0.010 -0.016 0.000
N14 -4.484 0.332 -4.816 0.000 0.000 0.000 0.064 -0.018 -0.002 0.000
O15 -2.412 -0.537 -5.003 0.000 0.000 0.000 -0.020 0.009 0.008 0.000
C16 0.919 0.480 2.498 0.000 0.000 0.000 -2.315 1.106 -0.059 0.000
C17 1.213 0.792 3.812 0.000 0.000 0.000 0.653 -0.135 0.531 0.000
H18 4.291 -0.625 4.029 0.000 0.000 0.000 0.017 -0.016 -0.015 0.000
H19 3.756 -1.179 1.683 0.000 0.000 0.000 -0.094 0.023 -0.067 0.000
H20 2.359 -1.143 -0.182 0.000 0.000 0.000 0.031 0.072 0.256 0.000
H21 -0.353 0.235 0.076 0.000 0.000 0.000 0.009 -0.002 0.017 0.000
H22 1.144 -1.253 -2.195 0.000 0.000 0.000 -0.005 0.003 0.008 0.000
H23 -0.745 -0.860 -3.587 0.000 0.000 0.000 -0.004 0.001 0.000 0.000
H24 -2.004 0.553 -1.134 0.000 0.000 0.000 -0.005 0.000 -0.006 0.000
H25 -3.890 0.950 -2.440 0.000 0.000 0.000 0.010 -0.002 -0.001 0.000
H26 -5.214 0.692 -4.237 0.000 0.000 0.000 -0.033 0.019 0.029 0.000
H27 -4.701 0.027 -5.747 0.000 0.000 0.000 -0.005 -0.005 -0.018 0.000
H28 -0.028 0.797 2.086 0.000 0.000 0.000 -0.296 0.241 0.278 0.000
H29 0.508 1.344 4.416 0.000 0.000 0.000 -0.013 -0.010 -0.045 0.000

Sum of the work: 0.507 eV. Energy above the relaxed shape: 0.545 eV